Proton affinities (calculated, gas phase, 298.15 K, ±0.5 kcal/mol)

CC(=O)CCC(=O)c1ccccc1:

ion formed: atom, proton affinity (kcal/mol)
- CC(=O)CCC(=[OH+])c1ccccc1: O, 218.1

CC(=O)CN:

- CC(=O)C[NH3+]: N, 217.4

CC(=O)Cc1ccc(C#N)cc1:

- CC(=O)Cc1ccc(C#[NH+])cc1: N, 197.6
- CC(=[OH+])Cc1ccc(C#N)cc1: O, 196.1

acetyl chloride, CC(=O)Cl:

- CC(=[OH+])Cl: O, 176.8